Calculated conformers (isolated molecules, atoms numbered as in the SMILES, hydrogens last, from a machine-learned potential, ±0.1 kcal/mol):

CN(C#N)C1CCCCC1:

conformer  shape                                   energy above the lowest (kcal/mol)
1          C1-N2-C5-C6 -163°; N2 on C5 equatorial  0.00
2          C1-N2-C5-C6 -59°; N2 on C5 axial        0.96
3          C1-N2-C5-C6 60°; N2 on C5 equatorial    1.18
4          C1-N2-C5-C6 -174°; N2 on C5 axial       2.79
5          C1-N2-C5-C6 96°; N2 on C5 axial         5.11

CN(C#N)c1c(N)nnc(OC(F)(F)F)c1OCCOC(F)(F)F:

conformer  shape                                                                                                 energy above the lowest (kcal/mol)
1          C1-N2-C5-C6 -86°; C5-C6-N7-H28 -166°; N9-C10-O11-C12 9°; C10-O11-C12-F13 57°; C10-C16-O17-C18 -60°    0.00
2          C1-N2-C5-C6 84°; C5-C6-N7-H28 166°; N9-C10-O11-C12 0°; C10-O11-C12-F13 180°; C10-C16-O17-C18 51°      0.03
3          C1-N2-C5-C6 -82°; C5-C6-N7-H28 -33°; N9-C10-O11-C12 -6°; C10-O11-C12-F13 65°; C10-C16-O17-C18 -49°    0.16
4          C1-N2-C5-C6 136°; C5-C6-N7-H28 173°; N9-C10-O11-C12 1°; C10-O11-C12-F13 61°; C10-C16-O17-C18 60°      0.98
5          C1-N2-C5-C6 -111°; C5-C6-N7-H28 -39°; N9-C10-O11-C12 -3°; C10-O11-C12-F13 -60°; C10-C16-O17-C18 -95°  1.65

CN(C#N)c1nc(O)c(F)n1/C=C/c1cccnn1:

conformer  shape                                                                         energy above the lowest (kcal/mol)
1          C1-N2-C5-N6 19°; N6-C7-O8-H23 3°; C9-N11-C12-C13 19°; C12-C13-C14-C15 -172°   0.00
2          C1-N2-C5-N6 14°; N6-C7-O8-H23 3°; C9-N11-C12-C13 16°; C12-C13-C14-C15 -21°    0.41
3          C1-N2-C5-N6 19°; N6-C7-O8-H23 6°; C9-N11-C12-C13 -163°; C12-C13-C14-C15 169°  0.70
4          C1-N2-C5-N6 -95°; N6-C7-O8-H23 -2°; C9-N11-C12-C13 6°; C12-C13-C14-C15 173°   0.99